## Geometry (computed, gas phase, Å, at the energy minimum)

### CC(=O)Nc1cc(F)no1, C5H5FN2O2

Rotational constants (GHz): 3.906, 0.724, 0.613

15
CC(=O)Nc1cc(F)no1 C5H5FN2O2
C 0.947 -1.859 1.865
C 0.795 -0.617 1.031
O 1.573 0.309 1.049
N -0.309 -0.621 0.200
C -0.602 0.392 -0.680
C -0.016 1.574 -0.998
C -0.906 2.054 -1.987
F -0.780 3.194 -2.630
N -1.915 1.280 -2.256
O -1.718 0.185 -1.397
H -0.014 -2.266 2.174
H 1.470 -2.616 1.281
H 1.544 -1.620 2.738
H -0.942 -1.402 0.211
H 0.875 2.013 -0.600

### CC(=O)Nc1cc(S(C)(=O)=O)on1, C6H8N2O4S

Rotational constants (GHz): 1.869, 0.346, 0.313

21
CC(=O)Nc1cc(S(C)(=O)=O)on1 C6H8N2O4S
C 4.087 1.118 0.677
C 2.772 0.391 0.578
O 2.667 -0.815 0.572
N 1.682 1.229 0.469
C 0.373 0.815 0.316
C -0.165 -0.504 0.307
C -1.486 -0.263 0.134
S -2.841 -1.388 0.038
C -3.429 -1.125 -1.600
O -3.846 -0.953 0.953
O -2.263 -2.690 0.129
O -1.750 1.047 0.040
N -0.548 1.737 0.152
H 4.027 1.962 1.361
H 4.366 1.494 -0.307
H 4.845 0.421 1.016
H 1.827 2.224 0.471
H 0.343 -1.441 0.412
H -2.640 -1.375 -2.303
H -3.743 -0.089 -1.696
H -4.278 -1.795 -1.719

### CC(=O)Oc1cc(-c2ccccc2)on1, C11H9NO3

Rotational constants (GHz): 1.911, 0.274, 0.241

24
CC(=O)Oc1cc(-c2ccccc2)on1 C11H9NO3
C 4.249 0.751 3.013
C 2.917 0.735 2.333
O 1.878 1.113 2.790
O 3.057 0.214 1.075
C 1.971 0.096 0.261
C 0.588 0.030 0.556
C 0.030 -0.155 -0.672
C -1.349 -0.299 -1.123
C -2.387 -0.326 -0.189
C -3.702 -0.456 -0.610
C -3.994 -0.561 -1.966
C -2.964 -0.534 -2.900
C -1.645 -0.404 -2.484
O 0.994 -0.196 -1.611
N 2.236 -0.036 -1.013
H 4.930 1.391 2.456
H 4.128 1.121 4.024
H 4.669 -0.252 3.020
H 0.108 0.131 1.508
H -2.164 -0.243 0.866
H -4.499 -0.474 0.120
H -5.019 -0.660 -2.294
H -3.186 -0.610 -3.954
H -0.843 -0.378 -3.207